Calculated geometry and vibrations (isolated molecules, Å, at the energy minimum)

**C=CCCSSCCN, C6H13NS2**

Harmonic vibrations (cm^-1): 28, 54, 60, 92, 96, 112, 184, 225, 255, 275, 285, 347, 396, 439, 523, 626, 726, 748, 757, 761, 845, 941, 942, 952, 973, 1022, 1053, 1056, 1096, 1102, 1105, 1224, 1238, 1251, 1304, 1311, 1326, 1350, 1383, 1392, 1457, 1457, 1462, 1496, 1504, 1664, 1693, 3035, 3037, 3044, 3060, 3086, 3087, 3105, 3114, 3139, 3147, 3236, 3503, 3590
Zero-point energy: 116.9 kcal/mol
Entropy at 298.15 K (vibrations below 60 cm^-1 counted as 60): 465.8 J/(mol K)
Rotational constants (GHz): 2.123, 0.462, 0.438

22
C6H13NS2
H -0.8443 -2.0597 -2.3749
H -4.4409 -0.0088 -2.3502
S 1.3905 -0.8923 -0.8409
H 0.5573 0.1292 2.8787
H 2.9988 -0.2251 2.6852
C -0.1109 -0.2084 -1.5972
H 2.4203 2.6130 2.2396
C 2.5331 0.5744 2.1093
H -3.7661 -0.7964 -0.8201
H -0.4521 0.6397 -1.0038
C -1.2260 -1.2311 -1.7749
H 0.5471 1.0468 1.3708
S 0.7771 -1.3212 1.0508
H 3.0234 0.5918 1.1365
C -2.4246 -0.6205 -2.4326
H -2.2974 -0.2755 -3.4538
C 1.0573 0.2510 1.9148
H 2.3443 1.8700 3.6833
C -3.6060 -0.4642 -1.8376
H -1.5018 -1.6310 -0.7985
H 0.2274 0.1761 -2.5622
N 2.7937 1.8424 2.7776

**NCc1nc2ccc(Br)cc2[nH]1, C8H8BrN3**

Harmonic vibrations (cm^-1): 65, 82, 128, 178, 231, 253, 268, 283, 351, 400, 431, 496, 560, 594, 607, 671, 691, 711, 767, 829, 846, 859, 872, 924, 963, 984, 1011, 1070, 1080, 1142, 1177, 1199, 1245, 1297, 1303, 1317, 1354, 1408, 1449, 1483, 1503, 1508, 1589, 1622, 1666, 1668, 3043, 3085, 3203, 3212, 3217, 3515, 3604, 3655
Zero-point energy: 96.7 kcal/mol
Entropy at 298.15 K (vibrations below 60 cm^-1 counted as 60): 427.5 J/(mol K)
Rotational constants (GHz): 2.310, 0.276, 0.248

20
C8H8BrN3
H 4.3813 0.6669 0.0577
C 1.2729 -0.2145 -0.5401
C -0.8371 -0.4767 -0.6751
C -1.6133 0.4078 1.4829
H 1.3347 0.6792 1.3560
H -4.1972 -0.6876 -0.4513
H 3.2674 1.7249 -0.4668
C 2.7458 -0.2292 -0.7813
H -1.4295 0.8501 2.4503
Br -4.3425 0.4723 2.2225
H 3.1425 -1.1846 -0.4353
C -2.1429 -0.7693 -1.0662
N 3.3875 0.8325 -0.0061
H 2.9105 -0.1810 -1.8589
C -0.5959 0.1019 0.5837
N 0.7698 0.2540 0.6418
H -2.3425 -1.2141 -2.0301
C -3.1724 -0.4754 -0.1864
N 0.3564 -0.6586 -1.3585
C -2.8954 0.1015 1.0611

**c1ccc(/N=N/c2nc3c(s2)N[C@@H]2CCSC[C@H]32)cc1, C14H14N4S2**

Harmonic vibrations (cm^-1): 25, 30, 48, 60, 80, 126, 143, 177, 186, 227, 254, 292, 296, 331, 359, 387, 401, 415, 447, 501, 507, 519, 540, 557, 592, 621, 626, 669, 688, 690, 699, 702, 756, 776, 781, 804, 833, 856, 887, 902, 945, 951, 985, 994, 1009, 1014, 1016, 1032, 1041, 1045, 1081, 1097, 1141, 1146, 1172, 1173, 1193, 1204, 1225, 1234, 1245, 1280, 1283, 1314, 1319, 1337, 1345, 1348, 1365, 1387, 1400, 1448, 1474, 1481, 1487, 1495, 1505, 1511, 1521, 1550, 1634, 1643, 3013, 3044, 3045, 3055, 3073, 3098, 3114, 3120, 3184, 3193, 3202, 3211, 3220, 3576
Zero-point energy: 165.8 kcal/mol
Entropy at 298.15 K (vibrations below 60 cm^-1 counted as 60): 550.7 J/(mol K)
Rotational constants (GHz): 1.075, 0.103, 0.095

34
C14H14N4S2
C -2.4897 -0.8516 -4.0065
C -2.2881 -1.8180 -3.0164
C 1.0885 2.7652 2.1647
N -1.5197 -1.6065 -1.8480
C 2.4160 0.6558 2.7412
H 1.4534 1.4096 4.5032
C 2.4665 1.3081 4.1135
H -2.6898 -3.8036 -2.3498
H 0.2481 2.3819 2.7436
H 0.6894 3.3643 1.3483
C -3.6370 -3.3885 -4.2470
H 2.7650 2.0248 1.0629
N -0.9617 -0.4776 -1.7866
N 0.4478 0.7948 -0.3947
H 3.3137 3.0746 5.0300
C -3.2661 -1.1662 -5.1099
H 3.0161 0.6654 4.8041
S -0.1379 -1.5531 0.6173
C -0.2295 -0.2981 -0.6314
H -4.0820 -4.3686 -4.3408
H 1.8753 -1.3749 3.0411
C -2.8623 -3.0813 -3.1350
N 1.4766 -0.5024 2.7299
C 1.0949 0.6696 0.7873
C -3.8398 -2.4320 -5.2347
H 4.1001 2.5917 3.5291
C 0.9001 -0.4973 1.4715
S 2.0946 3.8893 3.1707
H -2.0402 0.1234 -3.8944
H -3.4292 -0.4235 -5.8781
C 1.9173 1.6127 1.6108
H 3.4168 0.3078 2.4673
H -4.4443 -2.6667 -6.0992
C 3.1372 2.6707 4.0359

**COc1ccc(C(F)F)cc1C(C)(C)C, C12H16F2O**

Harmonic vibrations (cm^-1): 17, 62, 71, 104, 133, 148, 191, 208, 241, 252, 274, 287, 302, 321, 355, 360, 371, 403, 406, 461, 504, 525, 547, 573, 604, 660, 716, 758, 797, 828, 851, 919, 949, 954, 954, 964, 967, 1047, 1058, 1071, 1104, 1120, 1126, 1177, 1181, 1214, 1242, 1244, 1251, 1282, 1304, 1329, 1335, 1388, 1396, 1399, 1402, 1427, 1454, 1481, 1485, 1498, 1501, 1506, 1508, 1518, 1518, 1534, 1544, 1636, 1661, 3024, 3030, 3032, 3036, 3082, 3094, 3099, 3101, 3109, 3111, 3150, 3152, 3154, 3209, 3224, 3228
Zero-point energy: 162.7 kcal/mol
Entropy at 298.15 K (vibrations below 60 cm^-1 counted as 60): 509.4 J/(mol K)
Rotational constants (GHz): 0.870, 0.403, 0.297

31
C12H16F2O
H 0.5900 -0.4227 2.7382
C 1.2035 -0.9891 2.0364
F -2.7728 3.4314 -1.8582
C 2.2012 1.0967 1.1757
C -1.9444 -0.5169 -1.0294
H -2.5979 -1.2914 -1.3976
H 3.1332 0.8069 1.6611
C -1.8634 3.2567 -0.8637
H -2.2950 3.6755 0.0456
H -3.2429 1.0568 -1.6930
H 1.6299 1.6952 1.8858
H 2.1573 -1.2060 2.5200
F -0.7765 4.0166 -1.1738
H 1.9275 -1.8984 -0.4854
C 1.4511 -0.1703 0.7625
C 2.3633 -0.9466 -0.1967
H 2.4530 1.7195 0.3170
H -2.1939 -3.1067 -0.2028
C 0.1245 0.1612 0.0781
C -0.7470 -0.8445 -0.4007
H 2.5505 -0.3619 -1.0983
C -1.2184 -3.1560 -0.6888
O -0.3583 -2.1362 -0.2183
C -1.4797 1.8147 -0.7404
H 3.3221 -1.1372 0.2881
C -2.3146 0.8135 -1.1980
H 0.3539 2.2808 0.2289
H 0.7056 -1.9295 1.8205
C -0.2812 1.4774 -0.1098
H -1.3474 -3.0976 -1.7707
H -0.7333 -4.0922 -0.4321

**COc1ccc([C@@H]2C[C@@H]2CF)cc1, C11H13FO**

Harmonic vibrations (cm^-1): 34, 56, 92, 114, 142, 181, 241, 255, 272, 331, 358, 424, 434, 471, 518, 528, 589, 645, 694, 744, 819, 825, 831, 853, 856, 924, 957, 978, 980, 1031, 1041, 1052, 1069, 1082, 1094, 1127, 1138, 1183, 1190, 1196, 1205, 1213, 1257, 1286, 1291, 1326, 1335, 1375, 1412, 1445, 1454, 1480, 1505, 1506, 1514, 1518, 1559, 1624, 1664, 3022, 3058, 3090, 3111, 3140, 3145, 3157, 3175, 3178, 3192, 3205, 3220, 3234
Zero-point energy: 136.2 kcal/mol
Entropy at 298.15 K (vibrations below 60 cm^-1 counted as 60): 455.1 J/(mol K)
Rotational constants (GHz): 1.614, 0.435, 0.367

26
C11H13FO
C -1.1838 -2.6947 0.6070
O 1.5694 3.1651 -0.7180
C 0.9215 2.0596 -0.2619
H 1.6088 4.7165 -1.9865
H -1.6217 -1.2443 2.1829
C -0.0844 -2.7111 1.6357
H 1.4915 -0.3273 2.0681
H 0.8240 3.2681 -2.6521
C -0.8858 -1.4586 1.4180
C -0.2470 -0.2548 0.8118
H -2.0918 -3.2246 0.8593
F -1.8174 -2.2631 -1.6311
C 0.9841 0.2133 1.2797
H -0.6495 -3.8141 -1.1380
C -0.8757 0.4596 -0.2023
H -0.0258 4.2722 -1.4518
H 0.1034 -2.2044 -1.0332
H -0.8174 2.1327 -1.5360
C 0.9471 3.8870 -1.7618
H 0.9311 -2.7070 1.2638
C 1.5649 1.3557 0.7564
H -1.8201 0.1059 -0.5929
H -0.2374 -3.2813 2.5384
H 2.5156 1.7195 1.1186
C -0.3040 1.6097 -0.7444
C -0.7995 -2.7797 -0.8297

**COc1ccc([C@@H]2C[C@H]2CF)cc1, C11H13FO**

Harmonic vibrations (cm^-1): 36, 64, 86, 111, 120, 194, 212, 244, 272, 319, 370, 413, 425, 450, 500, 551, 561, 647, 715, 733, 820, 821, 840, 871, 900, 920, 934, 954, 974, 1028, 1045, 1053, 1066, 1084, 1100, 1113, 1134, 1183, 1198, 1205, 1212, 1216, 1245, 1286, 1290, 1327, 1339, 1361, 1415, 1449, 1462, 1480, 1506, 1511, 1517, 1518, 1561, 1629, 1668, 3020, 3049, 3088, 3104, 3143, 3153, 3158, 3170, 3173, 3173, 3205, 3219, 3236
Zero-point energy: 136.0 kcal/mol
Entropy at 298.15 K (vibrations below 60 cm^-1 counted as 60): 458.3 J/(mol K)
Rotational constants (GHz): 2.904, 0.292, 0.282

26
C11H13FO
O -0.9918 -3.3274 1.6245
C -1.2649 -1.0268 1.3313
C 0.6252 -2.0901 0.2869
C -0.8691 0.1920 0.8130
H 1.2235 -2.9610 0.0691
H -2.1513 -1.1128 1.9432
H -1.4664 1.0676 1.0331
H -0.3400 2.8257 -3.1917
H 1.6347 1.5353 -1.1326
H -0.7815 -5.3036 1.8868
H 0.7606 -4.4301 1.7631
C -0.2555 -4.5069 1.3721
C 1.0083 -0.8511 -0.2294
H 1.1014 3.5039 -2.4005
H -1.3298 2.3351 -0.9242
C 0.7200 1.5993 -0.5565
H 1.9006 -0.7939 -0.8396
F -0.5768 4.6022 -2.2960
C 0.2784 0.3044 0.0181
H -0.2163 -4.7275 0.3038
C 0.5035 2.8967 0.1788
H 1.2735 3.6510 0.1090
C 0.0255 3.3478 -2.3079
C -0.5188 -2.1782 1.0707
H -0.0021 2.8435 1.1312
C -0.2906 2.6051 -1.0563